# Calculated bonds broken and formed (gas phase, 298.15 K, bond dissociation enthalpies in kJ/mol, ±2 kJ/mol)

Cc1ccc(C=CC#N)cc1 + N -> Cc1ccc(N)cc1 + C=CC#N; broken C-C in Cc1ccc(C=CC#N)cc1 504, N-H in N 449; formed C-N in Cc1ccc(N)cc1 434, C-H in C=CC#N 475; ΔH 953 - 909 = 44 kJ/mol